Calculated conformers (isolated molecules, atoms numbered as in the SMILES, hydrogens last, ±0.4 kJ/mol)

**CO[C@H]1OC[C@H](CC(=O)c2c[nH]cn2)[C@@H]1OC**

conformer: shape | energy above the lowest (kJ/mol)
- 1: C1-O2-C3-O4 62°; C5-C6-C7-C8 179°; C6-C7-C8-O9 -2°; C7-C8-C10-C11 -179°; C6-C15-O16-C17 165° | 0.0
- 2: C1-O2-C3-O4 63°; C5-C6-C7-C8 178°; C6-C7-C8-O9 1°; C7-C8-C10-C11 -180°; C6-C15-O16-C17 166° | 0.0
- 3: C1-O2-C3-O4 62°; C5-C6-C7-C8 178°; C6-C7-C8-O9 99°; C7-C8-C10-C11 174°; C6-C15-O16-C17 157° | 3.8
- 4: C1-O2-C3-O4 67°; C5-C6-C7-C8 175°; C6-C7-C8-O9 -35°; C7-C8-C10-C11 179°; C6-C15-O16-C17 96° | 4.0
- 5: C1-O2-C3-O4 64°; C5-C6-C7-C8 64°; C6-C7-C8-O9 -99°; C7-C8-C10-C11 -175°; C6-C15-O16-C17 168° | 4.6

**CO[C@H]1OC[C@@H](CC(=O)c2c[nH]cn2)[C@@H]1OC**

- 1: C1-O2-C3-O4 65°; C5-C6-C7-C8 -68°; C6-C7-C8-O9 2°; C7-C8-C10-C11 179°; C6-C15-O16-C17 169° | 0.0
- 2: C1-O2-C3-O4 63°; C5-C6-C7-C8 -64°; C6-C7-C8-O9 -2°; C7-C8-C10-C11 -179°; C6-C15-O16-C17 77° | 0.7
- 3: C1-O2-C3-O4 64°; C5-C6-C7-C8 -175°; C6-C7-C8-O9 -99°; C7-C8-C10-C11 -177°; C6-C15-O16-C17 76° | 1.1
- 4: C1-O2-C3-O4 64°; C5-C6-C7-C8 -59°; C6-C7-C8-O9 100°; C7-C8-C10-C11 174°; C6-C15-O16-C17 168° | 4.5

**CO[C@H]1OC[C@H](N)[C@H](O[C@H]([C@H]2O[C@@H]2C(C)(F)F)C(C)(C)C)[C@H]1OC**

- 1: C1-O2-C3-O4 67°; C5-C6-N7-H32 -72°; C6-C8-O9-C10 141°; C8-O9-C10-C11 -84°; O9-C10-C11-O12 77°; O2 on C3 equatorial; N7 on C6 equatorial; O9 on C8 axial; O23 on C22 axial | 0.0
- 2: C1-O2-C3-O4 64°; C5-C6-N7-H32 72°; C6-C8-O9-C10 94°; C8-O9-C10-C11 -136°; O9-C10-C11-O12 76°; hydrogen bond N7-H···O12 2.08 Å | 7.3
- 3: C1-O2-C3-O4 -53°; C5-C6-N7-H32 -167°; C6-C8-O9-C10 164°; C8-O9-C10-C11 -66°; O9-C10-C11-O12 85°; O2 on C3 equatorial; N7 on C6 equatorial; O9 on C8 axial; O23 on C22 axial | 11.5
- 4: C1-O2-C3-O4 64°; C5-C6-N7-H32 60°; C6-C8-O9-C10 134°; C8-O9-C10-C11 -65°; O9-C10-C11-O12 89° | 12.7
- 5: C1-O2-C3-O4 66°; C5-C6-N7-H32 166°; C6-C8-O9-C10 162°; C8-O9-C10-C11 -84°; O9-C10-C11-O12 78° | 12.8